## Computed enthalpies of homolysis of CC(=O)Oc1ccc2cc(Cl)oc2c1 (isolated molecules, 298.15 K, ±0.6 kcal/mol)

bond: radicals formed, enthalpy of homolysis (kcal/mol)
- C-C: [CH3] + O=[C]Oc1ccc2cc(Cl)oc2c1, 94.0
- C-O: C[C]=O + [O]c1ccc2cc(Cl)oc2c1, 72.6
- C-O: CC([O])=O + Clc1cc2cc[c]cc2o1, 99.7
- C-Cl: CC(=O)Oc1ccc2c[c]oc2c1 + [Cl], 101.3
- C-H: [CH2]C(=O)Oc1ccc2cc(Cl)oc2c1 + [H], 98.5
- C-H: CC(=O)Oc1[c]cc2cc(Cl)oc2c1 + [H], 114.4
- C-H: CC(=O)Oc1c[c]c2cc(Cl)oc2c1 + [H], 114.0
- C-H: CC(=O)Oc1ccc2[c]c(Cl)oc2c1 + [H], 121.5
- C-H: CC(=O)Oc1[c]c2oc(Cl)cc2cc1 + [H], 117.5